Computed forces (kcal/mol/Å, ±0.2) and positions (Å), distorted molecules. Atoms in the order of the SMILES, hydrogens last

# CC(=O)CCC(=O)N(C)CCC(C)=O

Energy above the relaxed shape: 41.1 kcal/mol

31
forces, positions
C -39.0 23.7 10.6 0.170 -4.314 -1.206
C 26.7 15.5 -15.5 0.525 -2.972 -1.816
O -38.9 -13.7 11.5 1.687 -2.661 -2.101
C 41.5 -15.3 100.1 -0.637 -1.977 -2.133
C -49.5 11.1 -69.8 -0.145 -0.564 -1.887
C 12.2 -30.7 25.7 0.207 -0.332 -0.474
O -10.1 6.3 -13.4 0.091 -1.201 0.405
N 6.7 11.2 71.0 0.758 0.836 -0.197
C -9.1 119.9 -27.9 1.066 1.794 -1.130
C -32.1 12.2 -2.3 1.242 1.102 1.187
C 122.8 50.7 -15.3 0.076 1.264 2.242
C -36.4 70.0 4.3 -0.631 2.491 2.052
C 44.1 102.5 -50.4 -1.926 2.662 2.902
O -10.5 -16.8 13.7 -0.247 3.377 1.294
H 21.0 1.0 0.6 -0.756 -4.711 -1.688
H 15.1 -2.6 -16.4 -0.192 -4.119 -0.162
H 5.2 -9.6 0.2 1.012 -4.974 -1.232
H -24.2 -5.6 -65.7 -0.934 -2.193 -3.079
H -5.0 0.8 -8.7 -1.408 -2.218 -1.396
H 35.7 -22.8 20.6 -1.001 0.147 -2.259
H -1.8 5.1 15.5 0.680 -0.402 -2.602
H 15.7 -3.5 10.4 0.334 1.839 -1.963
H 8.1 -10.9 -8.9 2.080 1.768 -1.500
H -3.6 -58.5 -22.2 1.014 2.893 -0.635
H -12.8 11.2 -5.5 1.984 1.895 1.188
H 23.7 -50.0 15.9 1.786 0.277 1.474
H -69.7 -91.7 -4.8 -0.473 0.460 2.124
H -2.4 -4.0 -4.9 0.504 1.281 3.256
H 14.0 -52.3 9.7 -2.256 3.786 2.766
H -48.2 -38.3 -15.2 -2.595 2.077 2.394
H 0.9 -15.0 37.0 -1.772 2.439 3.906

# O=C(O)C/C(O)=C\C(=O)CCCO

Energy above the relaxed shape: 8.4 kcal/mol

25
forces, positions
O -7.2 0.3 26.9 -3.330 0.720 3.103
C -9.9 14.6 -46.1 -2.670 0.557 2.131
O 29.2 -27.1 5.8 -2.812 1.363 1.038
C 27.9 15.2 38.3 -1.675 -0.570 1.952
C -24.1 7.8 15.3 -0.282 -0.075 2.291
O 7.6 -2.8 -6.0 0.054 -0.032 3.596
C 34.1 11.4 -3.4 0.600 0.407 1.427
C 23.1 -22.3 -42.2 0.358 0.510 0.018
O -21.4 6.4 6.1 -0.739 0.477 -0.526
C -2.1 -31.0 -1.7 1.586 0.577 -0.899
C -5.1 5.6 26.9 1.299 0.574 -2.422
C -21.0 -16.7 -19.7 0.933 -0.805 -2.895
O 1.5 25.0 5.0 2.010 -1.709 -2.614
H -17.1 12.1 6.6 -2.108 1.048 0.395
H -10.6 -10.1 2.3 -1.873 -1.323 2.696
H -5.1 -10.9 -26.6 -1.662 -0.965 0.978
H -10.9 -4.3 7.3 -0.686 -0.281 4.138
H -13.8 -2.4 -3.4 1.601 0.679 1.790
H -18.9 10.8 -3.4 2.329 -0.222 -0.639
H 21.0 35.6 4.9 2.057 1.462 -0.596
H 10.4 -10.0 -1.2 0.470 1.280 -2.625
H -0.4 2.3 0.1 2.196 0.899 -2.946
H 4.2 -1.0 21.5 0.728 -0.779 -4.002
H 13.5 6.9 -7.6 0.004 -1.158 -2.387
H -5.0 -15.3 -5.9 1.764 -2.567 -2.922

# C#CC(=N)CCN

Energy above the relaxed shape: 6.2 kcal/mol

15
forces, positions
C 134.9 -14.7 -5.6 -3.370 -0.110 0.440
C -91.6 6.8 9.5 -2.132 -0.254 0.391
C -0.3 33.5 -26.3 -0.710 -0.422 0.373
N 20.5 -9.4 3.9 -0.130 -1.533 0.521
C 7.0 5.4 11.8 0.057 0.838 0.019
C -17.2 -26.3 21.3 1.566 0.641 -0.048
N 44.2 -20.7 -10.4 1.882 -0.171 -1.203
H -54.0 5.5 2.1 -4.375 -0.022 0.504
H -10.2 -14.6 4.9 -0.807 -2.247 0.701
H -1.5 0.0 -1.5 -0.169 1.575 0.798
H -4.1 -7.1 3.0 -0.287 1.272 -0.927
H 0.4 11.9 -17.2 1.878 0.180 0.929
H 8.6 17.3 4.0 2.031 1.589 -0.195
H -34.0 3.3 1.6 2.928 -0.199 -1.321
H -2.5 9.0 -1.2 1.641 -1.143 -1.001

# CN(/C=C\[N+](=O)[O-])CC(C)(C)C

Energy above the relaxed shape: 48.8 kcal/mol

28
forces, positions
C -3.1 -19.2 -42.6 1.678 0.489 -1.311
N -56.3 33.3 0.0 0.378 -0.077 -1.080
C -26.8 -10.0 -10.9 -0.010 -1.297 -1.439
C -89.9 -52.8 -60.3 0.774 -2.393 -1.635
N -46.5 107.8 82.6 2.071 -2.623 -1.269
O 9.9 16.1 13.3 2.518 -1.908 -0.357
O 84.4 -128.8 -72.3 2.640 -3.506 -1.715
C 99.5 54.1 35.7 -0.736 0.834 -0.629
C -37.9 69.8 -12.2 -0.843 0.755 0.921
C -25.9 64.5 13.0 0.485 1.061 1.633
C 79.0 -15.1 -112.4 -1.435 -0.547 1.371
C -5.3 -110.5 -38.7 -1.881 1.961 1.333
H -4.6 9.3 15.8 2.121 -0.049 -2.187
H 21.4 5.0 19.0 2.302 0.320 -0.479
H 2.2 3.1 6.4 1.553 1.526 -1.603
H 51.9 -2.6 11.2 -1.153 -1.381 -1.659
H 27.4 49.2 30.1 0.289 -3.318 -2.187
H -19.3 -54.0 5.8 -0.376 1.950 -0.864
H -32.7 -14.3 -18.8 -1.636 0.660 -1.126
H 12.7 -2.4 -22.6 0.236 1.120 2.730
H -27.2 -43.6 9.6 0.985 2.086 1.336
H 31.9 -33.0 -2.4 1.174 0.306 1.447
H -24.1 8.1 5.5 -0.670 -1.337 1.122
H -17.4 -1.3 134.7 -1.542 -0.522 2.331
H -34.1 -11.4 -19.8 -2.351 -0.723 0.906
H 33.1 72.3 -8.2 -1.545 2.829 0.944
H -1.4 13.9 36.3 -2.075 1.841 2.354
H -1.0 -7.6 2.1 -2.829 1.809 0.806

# O=[N+]([O-])c1ccc(CCCCCO)cc1

Energy above the relaxed shape: 10.7 kcal/mol

30
forces, positions
O 0.6 4.7 10.7 0.545 -4.839 -2.137
N -12.1 -4.0 -1.7 0.191 -3.823 -2.715
O 3.9 5.0 -15.7 0.255 -3.683 -3.921
C 15.8 2.5 3.4 -0.420 -2.718 -1.961
C 9.0 -32.3 -0.9 -0.516 -2.840 -0.588
C -0.6 11.7 -19.7 -1.037 -1.798 0.144
C -8.9 -3.0 -26.3 -1.431 -0.637 -0.494
C 7.0 29.0 13.6 -1.990 0.506 0.259
C -32.3 -5.8 28.0 -0.967 1.689 0.356
C 40.8 0.2 -31.2 0.262 1.316 1.144
C -0.3 6.1 -4.0 1.251 2.490 1.207
C -29.0 -11.7 19.0 2.539 2.154 1.939
O -70.0 30.1 -63.7 2.199 1.848 3.318
C -5.8 24.6 52.1 -1.326 -0.548 -1.916
C 8.0 -44.0 -36.1 -0.771 -1.535 -2.637
H -4.2 15.3 -12.5 -0.202 -3.773 -0.086
H -2.6 -0.5 27.0 -1.128 -1.894 1.186
H -1.6 1.0 -7.4 -2.233 0.205 1.288
H 1.1 -7.2 0.9 -2.892 0.911 -0.213
H 6.2 2.1 -12.6 -0.716 2.035 -0.630
H 8.0 -11.2 -6.5 -1.494 2.535 0.857
H -11.0 -1.6 10.2 0.093 0.954 2.141
H -11.2 6.0 7.6 0.812 0.506 0.607
H 8.7 -3.7 -3.9 0.745 3.332 1.711
H -8.5 -6.0 15.4 1.541 2.829 0.181
H 16.6 28.6 3.6 3.209 2.967 1.891
H -0.8 -16.1 -2.7 3.060 1.340 1.463
H 76.0 -27.7 43.1 2.938 1.573 3.744
H -3.9 8.7 -9.4 -1.645 0.369 -2.360
H 1.1 -0.8 19.7 -0.683 -1.491 -3.737

# O=C(CCl)OC(=O)Cc1ccco1

Energy above the relaxed shape: 257.9 kcal/mol

20
forces, positions
O -105.4 -124.4 27.8 -1.624 0.362 1.287
C -187.9 174.8 -131.2 -0.488 0.447 1.575
C 170.9 0.8 114.5 0.213 -0.225 2.468
Cl 2.7 -6.6 -26.1 -0.516 -1.475 3.463
O 130.9 10.9 49.9 -0.343 1.812 0.921
C 61.7 140.7 99.2 -0.800 2.154 -0.310
O -31.7 -95.8 -31.5 -0.686 3.408 -0.429
C 77.2 -11.5 -77.9 -1.162 1.103 -1.158
C 78.4 129.9 -39.3 -0.257 -0.056 -1.173
C -9.6 -270.2 58.0 -0.325 -1.240 -0.900
C -429.5 -576.5 356.5 1.217 -1.759 -1.199
C 310.1 409.8 -246.3 1.847 -1.086 -1.791
O 47.6 236.6 -92.5 1.059 0.041 -1.533
H -19.4 -13.4 -45.4 0.652 0.452 3.321
H 0.2 -44.5 30.8 1.130 -0.267 1.786
H -97.5 -28.3 17.4 -2.062 0.720 -1.026
H -10.1 13.0 -36.9 -1.062 1.517 -2.118
H 32.0 16.3 -3.5 -1.215 -1.876 -0.615
H 17.9 49.7 -26.2 1.243 -2.888 -0.841
H -38.7 -11.2 2.7 2.902 -0.858 -2.100